Conformers (calculated, isolated molecules, atoms numbered as in the SMILES, hydrogens last, ±0.1 kcal/mol)

**C=C(C)C(=C)CO/C=C\c1ccc(Cl)cc1**

conformer: shape, relative energy (kcal/mol)
1: C1-C2-C4-C5 178°; C2-C4-C6-O7 -179°; C4-C6-O7-C8 82°; C6-O7-C8-C9 -166°; C8-C9-C10-C11 176°, 0.00
2: C1-C2-C4-C5 -179°; C2-C4-C6-O7 62°; C4-C6-O7-C8 66°; C6-O7-C8-C9 -171°; C8-C9-C10-C11 -2°, 0.16
3: C1-C2-C4-C5 -179°; C2-C4-C6-O7 63°; C4-C6-O7-C8 65°; C6-O7-C8-C9 -175°; C8-C9-C10-C11 180°, 0.19
4: C1-C2-C4-C5 179°; C2-C4-C6-O7 67°; C4-C6-O7-C8 -177°; C6-O7-C8-C9 171°; C8-C9-C10-C11 178°, 0.62
5: C1-C2-C4-C5 -180°; C2-C4-C6-O7 178°; C4-C6-O7-C8 166°; C6-O7-C8-C9 174°; C8-C9-C10-C11 169°, 0.97

**C=C[C@@H]1CCC=C1CF**

1: C1-C2-C3-C4 -130°; C6-C7-C8-F9 125°, 0.00
2: C1-C2-C3-C4 -124°; C6-C7-C8-F9 1°, 0.22
3: C1-C2-C3-C4 99°; C6-C7-C8-F9 123°, 0.44
4: C1-C2-C3-C4 -5°; C6-C7-C8-F9 123°, 1.13
5: C1-C2-C3-C4 3°; C6-C7-C8-F9 127°, 1.48

**FC(F)(F)OC/C=C/c1cccs1**

1: F1-C2-O5-C6 -60°; C2-O5-C6-C7 -177°; O5-C6-C7-C8 -121°; C7-C8-C9-C10 -178°, 0.00
2: F1-C2-O5-C6 -60°; C2-O5-C6-C7 -180°; O5-C6-C7-C8 0°; C7-C8-C9-C10 180°, 0.15
3: F1-C2-O5-C6 177°; C2-O5-C6-C7 -95°; O5-C6-C7-C8 119°; C7-C8-C9-C10 177°, 0.65
4: F1-C2-O5-C6 -60°; C2-O5-C6-C7 176°; O5-C6-C7-C8 122°; C7-C8-C9-C10 -7°, 1.09
5: F1-C2-O5-C6 58°; C2-O5-C6-C7 174°; O5-C6-C7-C8 -3°; C7-C8-C9-C10 -18°, 1.45

**FC(F)(F)OC/C=C\c1cccs1**

1: F1-C2-O5-C6 61°; C2-O5-C6-C7 177°; O5-C6-C7-C8 94°; C7-C8-C9-C10 -33°, 0.00
2: F1-C2-O5-C6 179°; C2-O5-C6-C7 176°; O5-C6-C7-C8 150°; C7-C8-C9-C10 28°, 0.10
3: F1-C2-O5-C6 65°; C2-O5-C6-C7 91°; O5-C6-C7-C8 87°; C7-C8-C9-C10 -31°, 0.34